Enthalpies of homolysis, calculated (gas phase, 298.15 K, from a machine-learned potential, ±2 kJ/mol)

CC(C)(C)C1CCC(=O)C(Cl)C1:

| bond | radicals formed | enthalpy of homolysis (kJ/mol) |
| --- | --- | --- |
| C-C | [CH3] (methyl radical) + C[C](C)C1CCC(=O)C(Cl)C1 | 359 |
| C-C | C[C](C)C (tert-butyl radical) + O=C1CC[CH]CC1Cl | 352 |
| C-Cl | CC(C)(C)C1C[CH]C(=O)CC1 + [Cl] (chlorine atom) | 312 |
| C-H | [CH2]C(C)(C)C1CCC(=O)C(Cl)C1 + [H] (hydrogen atom) | 425 |
| C-H | CC(C)(C)[C]1CCC(=O)C(Cl)C1 + [H] (hydrogen atom) | 409 |
| C-H | CC(C)(C)C1[CH]CC(=O)C(Cl)C1 + [H] (hydrogen atom) | 411 |
| C-H | CC(C)(C)C1C[CH]C(=O)C(Cl)C1 + [H] (hydrogen atom) | 383 |
| C-H | CC(C)(C)C1CCC(=O)[C](Cl)C1 + [H] (hydrogen atom) | 366 |
| C-H | CC(C)(C)C1[CH]C(Cl)C(=O)CC1 + [H] (hydrogen atom) | 405 |

CC(=O)Nc1nc(C2CC2)c[nH]1:

| bond | radicals formed | enthalpy of homolysis (kJ/mol) |
| --- | --- | --- |
| C-C | [CH3] (methyl radical) + O=[C]Nc1nc(C2CC2)c[nH]1 | 381 |
| C-N | C[C]=O (acetyl radical) + [NH]c1nc(C2CC2)c[nH]1 | 332 |
| C-N | CC([NH])=O + [c]1nc(C2CC2)c[nH]1 | 505 |
| C-C | CC(=O)Nc1n[c]c[nH]1 + [CH]1CC1 | 501 |
| C-H | [CH2]C(=O)Nc1nc(C2CC2)c[nH]1 + [H] (hydrogen atom) | 414 |
| N-H | CC(=O)[N]c1nc(C2CC2)c[nH]1 + [H] (hydrogen atom) | 377 |
| C-H | CC(=O)Nc1nc([C]2CC2)c[nH]1 + [H] (hydrogen atom) | 420 |
| C-H | CC(=O)Nc1nc(C2[CH]C2)c[nH]1 + [H] (hydrogen atom) | 454 |
| C-H | CC(=O)Nc1nc(C2CC2)[c][nH]1 + [H] (hydrogen atom) | 506 |
| N-H | CC(=O)NC1=NC(C2CC2)=C[N]1 + [H] (hydrogen atom) | 360 |

OB(O)C=COC(F)(F)F:

| bond | radicals formed | enthalpy of homolysis (kJ/mol) |
| --- | --- | --- |
| B-O | [OH] (hydroxyl radical) + O[B]C=COC(F)(F)F | 621 |
| C-B | O[B]O + [CH]=COC(F)(F)F | 512 |
| C-O | [CH]=CB(O)O + [O]C(F)(F)F | 461 |
| C-O | [O]C=CB(O)O + F[C](F)F | 325 |
| C-F | OB(O)C=CO[C](F)F + [F] (fluorine atom) | 535 |
| O-H | [O]B(O)C=COC(F)(F)F + [H] (hydrogen atom) | 488 |
| C-H | OB(O)[C]=COC(F)(F)F + [H] (hydrogen atom) | 465 |
| C-H | OB(O)C=[C]OC(F)(F)F + [H] (hydrogen atom) | 466 |

CC(=O)Nc1ccc2ccc(C(C)=O)nc2c1:

| bond | radicals formed | enthalpy of homolysis (kJ/mol) |
| --- | --- | --- |
| C-C | [CH3] (methyl radical) + CC(=O)c1ccc2ccc(N[C]=O)cc2n1 | 369 |
| C-N | C[C]=O (acetyl radical) + CC(=O)c1ccc2ccc([NH])cc2n1 | 346 |
| C-N | CC([NH])=O + CC(=O)c1ccc2cc[c]cc2n1 | 461 |
| C-C | CC(=O)Nc1ccc2cc[c]nc2c1 + C[C]=O (acetyl radical) | 389 |
| C-C | CC(=O)Nc1ccc2ccc([C]=O)nc2c1 + [CH3] (methyl radical) | 370 |
| C-H | [CH2]C(=O)Nc1ccc2ccc(C(C)=O)nc2c1 + [H] (hydrogen atom) | 410 |
| N-H | CC(=O)[N]c1ccc2ccc(C(C)=O)nc2c1 + [H] (hydrogen atom) | 404 |
| C-H | CC(=O)Nc1[c]cc2ccc(C(C)=O)nc2c1 + [H] (hydrogen atom) | 474 |
| C-H | CC(=O)Nc1c[c]c2ccc(C(C)=O)nc2c1 + [H] (hydrogen atom) | 473 |
| C-H | CC(=O)Nc1ccc2[c]cc(C(C)=O)nc2c1 + [H] (hydrogen atom) | 471 |
| C-H | CC(=O)Nc1ccc2c[c]c(C(C)=O)nc2c1 + [H] (hydrogen atom) | 482 |
| C-H | [CH2]C(=O)c1ccc2ccc(NC(C)=O)cc2n1 + [H] (hydrogen atom) | 400 |
| C-H | CC(=O)Nc1[c]c2nc(C(C)=O)ccc2cc1 + [H] (hydrogen atom) | 483 |